## Enthalpies of isomers of C9H13N3O3 (computed, gas phase, 298.15 K, from a machine-learned potential, ±0.2 kcal/mol)

isomer: enthalpy above the lowest of these (kcal/mol)
- C#CO[C@@H](O)[C@@H]1[C@@H]2[C@@H](N)CN[C@@]21/C=N/O: 3.7
- C#CO[C@@H](O)[C@@H]1[C@H]2[C@@H](N)CN[C@@]12/C=N\O: 1.5
- C#CO[C@@H](O)[C@@H]1[C@H]2[C@H](N)CN[C@]21/C=N/O: 0.0